Reaction thermochemistry, calculated (gas phase, 298.15 K, ±0.02 eV):

reaction	type	ΔH (eV)
CCC(Br)C(F)(F)F + chlorine, ClCl ⇌ FC(F)(F)C(Br)CCCl + hydrogen chloride, Cl	chlorination of a saturated carbon	-1.227
CCC(Br)C(F)(F)F + ammonia, N ⇌ CCC(N)C(F)(F)F + hydrogen bromide, Br	exchange of bromine for amino	0.002
CCC(Br)C(F)(F)F + methane, C ⇌ CC(F)(F)F + CCCBr	exchange of groups with methane	-0.064
CCC(Br)C(F)(F)F + chlorine, ClCl ⇌ CCC(Cl)(Br)C(F)(F)F + hydrogen chloride, Cl	chlorination of a saturated carbon	-1.020
CCC(Br)C(F)(F)F ⇌ CC=CC(F)(F)F + hydrogen bromide, Br	loss of hydrogen bromide	0.616
CCC(Br)C(F)(F)F + methane, C ⇌ ethane, CC + CC(Br)C(F)(F)F	exchange of groups with methane	0.120
CCC(Br)C(F)(F)F + hydrogen chloride, Cl ⇌ CCC(Cl)C(F)(F)F + hydrogen bromide, Br	exchange of bromine for chlorine	0.078
CCC(Br)CC ⇌ CC=CCC + hydrogen bromide, Br	loss of hydrogen bromide	0.775
CCC(Br)CC + chlorine, ClCl ⇌ CCC(Cl)(Br)CC + hydrogen chloride, Cl	chlorination of a saturated carbon	-1.220
CCC(Br)CC + ammonia, N ⇌ CCC(N)CC + hydrogen bromide, Br	exchange of bromine for amino	0.276
CCC(Br)CC + methane, C ⇌ propane, CCC + CCCBr	exchange of groups with methane	0.251
CCC(Br)CC + hydrogen chloride, Cl ⇌ CCC(Cl)CC + hydrogen bromide, Br	exchange of bromine for chlorine	0.080
CCC(Br)CC + chlorine, ClCl ⇌ CCC(Br)CCCl + hydrogen chloride, Cl	chlorination of a saturated carbon	-1.256
CCC(Br)CC(C)=O + hydrogen, [H][H] ⇌ CCC(Br)CC(C)O	hydrogenation of the C=O bond	-0.628
CCC(Br)CC(C)=O + hydrogen chloride, Cl ⇌ CCC(Cl)CC(C)=O + hydrogen bromide, Br	exchange of bromine for chlorine	0.081
CCC(Br)CC(C)=O + methane, C ⇌ acetaldehyde, CC=O + CCC(Br)CC	exchange of groups with methane	0.393
CCC(Br)CC(C)=O ⇌ CCC=CC(C)=O + hydrogen bromide, Br	loss of hydrogen bromide	0.698
CCC(Br)CC(C)=O + hydrogen cyanide, C#N ⇌ CCC(Br)CC(C)(O)C#N	addition of hydrogen cyanide to the carbonyl group	-0.463
CCC(Br)CC(C)=O + chlorine, ClCl ⇌ CCC(Br)C(Cl)C(C)=O + hydrogen chloride, Cl	chlorination of a saturated carbon	-1.159
CCC(Br)CC(C)=O + methane, C ⇌ 2-butanone, CCC(C)=O + CCCBr	exchange of groups with methane	0.211
CCC(Br)CC(C)=O + hydroxylamine, NO ⇌ CCC(Br)CC(C)=NO + water, O	oxime formation	-0.471
CCC(Br)CCl + chlorine, ClCl ⇌ CC(Cl)C(Br)CCl + hydrogen chloride, Cl	chlorination of a saturated carbon	-1.277
CCC(Br)CCl ⇌ CCC=CCl + hydrogen bromide, Br	loss of hydrogen bromide	0.791
CCC(Br)CCl + ammonia, N ⇌ CCC(N)CCl + hydrogen bromide, Br	exchange of bromine for amino	0.183
CCC(Br)CCl + water, O ⇌ CCC(Br)CO + hydrogen chloride, Cl	exchange of chlorine for hydroxyl	0.198
CCC(Br)CCl + methane, C ⇌ CCC(C)Br + chloromethane, CCl	exchange of groups with methane	0.161
CCC(Br)CCl ⇌ C=C(Br)CC + hydrogen chloride, Cl	loss of hydrogen chloride	0.656
CCC(Br)CCl + hydrogen chloride, Cl ⇌ CCC(Cl)CCl + hydrogen bromide, Br	exchange of bromine for chlorine	0.089
CCC(Br)CCl ⇌ CC=CCCl + hydrogen bromide, Br	loss of hydrogen bromide	0.752
CCC(Br)CN + methane, C ⇌ ethane, CC + CC(Br)CN	exchange of groups with methane	0.121
CCC(Br)CN + chlorine, ClCl ⇌ CCC(Br)C(N)Cl + hydrogen chloride, Cl	chlorination of a saturated carbon	-1.468
CCC(Br)CN + ammonia, N ⇌ CCC(N)CN + hydrogen bromide, Br	exchange of bromine for amino	0.260
CCC(Br)CN ⇌ CCC=CN + hydrogen bromide, Br	loss of hydrogen bromide	0.644
CCC(Br)CN + hydrogen chloride, Cl ⇌ CCC(Cl)CN + hydrogen bromide, Br	exchange of bromine for chlorine	0.082
CCC(Br)CN + chlorine, ClCl ⇌ CCC(Cl)(Br)CN + hydrogen chloride, Cl	chlorination of a saturated carbon	-1.229
CCC(Br)CN + methane, C ⇌ propane, CCC + NCCBr	exchange of groups with methane	0.257
CCC(Br)CN ⇌ CC=CCN + hydrogen bromide, Br	loss of hydrogen bromide	0.807
CCC(Br)COC ⇌ CC=CCOC + hydrogen bromide, Br	loss of hydrogen bromide	0.783
CCC(Br)COC + methane, C ⇌ propane, CCC + COCCBr	exchange of groups with methane	0.270
CCC(Br)COC + ammonia, N ⇌ CCC(N)COC + hydrogen bromide, Br	exchange of bromine for amino	0.195
CCC(Br)COC + hydrogen chloride, Cl ⇌ CCC(Cl)COC + hydrogen bromide, Br	exchange of bromine for chlorine	0.085
CCC(Br)COC + chlorine, ClCl ⇌ COCC(Br)CCCl + hydrogen chloride, Cl	chlorination of a saturated carbon	-1.228
CCC(Br)COC ⇌ CCC=COC + hydrogen bromide, Br	loss of hydrogen bromide	0.646
CCC(Br)COC + methane, C ⇌ CCC(C)Br + dimethyl ether, COC	exchange of groups with methane	0.218
CCC(Br)COC + chlorine, ClCl ⇌ CCC(Cl)(Br)COC + hydrogen chloride, Cl	chlorination of a saturated carbon	-1.172